**Geometry, calculated (gas phase, Å, at the energy minimum)**

35
C14H20O
H -1.4209 -0.7269 1.7518
H 0.1488 0.0344 -1.6551
H -4.9599 1.4964 0.8603
C -3.4812 1.4253 -0.7107
H 4.5511 -1.2827 -1.4478
C 4.4807 -1.5865 -0.4022
H 2.0551 -2.6611 -0.5097
C -1.4673 0.1630 -0.2175
O -4.1233 2.1717 -1.6492
H 3.1113 -2.5490 1.7842
C -5.4022 2.6652 -1.3044
C 3.2484 0.5016 0.1672
C 0.6724 -1.1287 -0.0080
C -2.2249 0.9434 -1.0834
H -5.7545 3.2162 -2.1698
H -5.3485 3.3345 -0.4439
H 4.0584 -1.1290 2.2335
H 4.4838 -2.6769 -0.3646
C 2.0023 -1.5677 -0.5317
C -3.2302 0.3518 1.4184
H 3.2879 0.8367 -0.8708
H 0.3836 -1.5010 0.9686
H 5.3720 -1.2276 0.1143
C 3.1640 -1.4617 1.7053
H 2.3001 -1.0389 2.2182
H -3.6244 0.1244 2.3992
H -1.8528 1.1911 -2.0687
H 2.0938 -1.2630 -1.5776
C -3.9939 1.1331 0.5471
C -1.9880 -0.1296 1.0530
C 3.2184 -1.0220 0.2440
H 4.1279 0.8911 0.6817
C -0.1560 -0.3155 -0.6732
H 2.3621 0.9380 0.6272
H -6.0937 1.8498 -1.0854

Structure: COc1cccc(/C=C/CC(C)(C)C)c1